Conformers, computed (isolated molecules, atoms numbered as in the SMILES, hydrogens last, ±0.1 kcal/mol)

CN[C@H]1C[C@@]1(C)C(=O)n1nnnc1Cc1ccc(B(O)O)nc1:

conformer: shape | energy above the lowest (kcal/mol)
1: C1-N2-C3-C4 -166°; C4-C5-C7-O8 138°; C5-C7-N9-N10 -13°; N12-C13-C14-C15 -95°; C13-C14-C15-C16 55°; hydrogen bond O20-H···N22 2.23 Å | 0.00
2: C1-N2-C3-C4 -176°; C4-C5-C7-O8 -34°; C5-C7-N9-N10 16°; N12-C13-C14-C15 -109°; C13-C14-C15-C16 -123°; hydrogen bond O20-H···N22 2.18 Å | 0.22
3: C1-N2-C3-C4 89°; C4-C5-C7-O8 141°; C5-C7-N9-N10 -22°; N12-C13-C14-C15 110°; C13-C14-C15-C16 -60°; hydrogen bond O21-H···N22 2.18 Å | 0.80
4: C1-N2-C3-C4 -149°; C4-C5-C7-O8 12°; C5-C7-N9-N10 -45°; N12-C13-C14-C15 123°; C13-C14-C15-C16 124°; hydrogen bond O21-H···N22 2.20 Å | 1.57
5: C1-N2-C3-C4 -14°; C4-C5-C7-O8 -41°; C5-C7-N9-N10 2°; N12-C13-C14-C15 -100°; C13-C14-C15-C16 58°; hydrogen bond O20-H···N22 2.18 Å | 4.52

CN[C@H]1C[C@]1(/C=N/O)CCCC1CCCCC1:

1: C1-N2-C3-C4 -158°; C4-C5-C6-N7 -150°; C6-N7-O8-H26 -179°; C4-C5-C9-C10 75°; C5-C9-C10-C11 -175°; C11 on C12 equatorial | 0.00
2: C1-N2-C3-C4 75°; C4-C5-C6-N7 3°; C6-N7-O8-H26 177°; C4-C5-C9-C10 81°; C5-C9-C10-C11 -179°; C11 on C12 equatorial | 2.36
3: C1-N2-C3-C4 75°; C4-C5-C6-N7 2°; C6-N7-O8-H26 178°; C4-C5-C9-C10 82°; C5-C9-C10-C11 -177°; C11 on C12 equatorial | 2.40
4: C1-N2-C3-C4 -162°; C4-C5-C6-N7 -29°; C6-N7-O8-H26 -180°; C4-C5-C9-C10 -151°; C5-C9-C10-C11 177°; C11 on C12 equatorial | 2.56

CN[C@H]1C[C@@]1(/C=N/O)CCCC1CCCCC1:

1: C1-N2-C3-C4 85°; C4-C5-C6-N7 -86°; C6-N7-O8-H26 180°; C4-C5-C9-C10 150°; C5-C9-C10-C11 83°; C11 on C12 equatorial | 0.00
2: C1-N2-C3-C4 82°; C4-C5-C6-N7 -2°; C6-N7-O8-H26 -178°; C4-C5-C9-C10 -6°; C5-C9-C10-C11 -178°; C11 on C12 equatorial | 0.49
3: C1-N2-C3-C4 84°; C4-C5-C6-N7 5°; C6-N7-O8-H26 -178°; C4-C5-C9-C10 -90°; C5-C9-C10-C11 68°; C11 on C12 equatorial | 1.86
4: C1-N2-C3-C4 -165°; C4-C5-C6-N7 5°; C6-N7-O8-H26 -179°; C4-C5-C9-C10 -91°; C5-C9-C10-C11 62° | 4.46
5: C1-N2-C3-C4 85°; C4-C5-C6-N7 -87°; C6-N7-O8-H26 180°; C4-C5-C9-C10 167°; C5-C9-C10-C11 -61° | 5.06

CN[C@H]1C[C@]1(O)COCC1CNCNC1:

1: C1-N2-C3-C4 -153°; C4-C5-O6-H23 -72°; C4-C5-C7-O8 82°; C5-C7-O8-C9 103°; C7-O8-C9-C10 -145°; C9 on C10 axial; hydrogen bond O6-H···N14 1.84 Å; hydrogen bond N12-H···O8 2.16 Å | 0.00
2: C1-N2-C3-C4 -168°; C4-C5-O6-H23 61°; C4-C5-C7-O8 -27°; C5-C7-O8-C9 103°; C7-O8-C9-C10 -177°; C9 on C10 axial; hydrogen bond O6-H···N2 2.07 Å | 1.23
3: C1-N2-C3-C4 72°; C4-C5-O6-H23 165°; C4-C5-C7-O8 -159°; C5-C7-O8-C9 -173°; C7-O8-C9-C10 -178°; C9 on C10 axial; hydrogen bond N2-H···O6 2.30 Å | 1.97
4: C1-N2-C3-C4 -167°; C4-C5-O6-H23 61°; C4-C5-C7-O8 -34°; C5-C7-O8-C9 177°; C7-O8-C9-C10 -114°; C9 on C10 equatorial; hydrogen bond O6-H···N2 2.07 Å | 2.26
5: C1-N2-C3-C4 72°; C4-C5-O6-H23 162°; C4-C5-C7-O8 -160°; C5-C7-O8-C9 179°; C7-O8-C9-C10 69°; C9 on C10 axial | 3.04

CN[C@H]1C[C@@H]1C#Cn1cnc2c1SCCCN2:

1: C1-N2-C3-C4 -158° | 0.00
2: C1-N2-C3-C4 -159° | 0.13
3: C1-N2-C3-C4 -159° | 1.06
4: C1-N2-C3-C4 -158° | 1.08
5: C1-N2-C3-C4 86° | 1.22

CN[C@H]1C[C@H]1C(=O)[C@]1(C(=O)O)[C@H](N)c2snnc2[C@@H]1N(C)C:

1: C1-N2-C3-C4 83°; C4-C5-C6-O7 -8°; C5-C6-C8-C9 -23°; C6-C8-C9-O10 108°; C8-C9-O11-H31 -179°; hydrogen bond N13-H···O7 2.16 Å | 0.00
2: C1-N2-C3-C4 79°; C4-C5-C6-O7 17°; C5-C6-C8-C9 -64°; C6-C8-C9-O10 111°; C8-C9-O11-H31 172°; hydrogen bond N2-H···O7 2.18 Å; hydrogen bond N13-H···O7 2.10 Å | 1.38
3: C1-N2-C3-C4 83°; C4-C5-C6-O7 21°; C5-C6-C8-C9 -34°; C6-C8-C9-O10 -78°; C8-C9-O11-H31 180°; hydrogen bond N2-H···O7 2.15 Å; hydrogen bond N13-H···O7 2.17 Å | 1.46
4: C1-N2-C3-C4 77°; C4-C5-C6-O7 -9°; C5-C6-C8-C9 -82°; C6-C8-C9-O10 91°; C8-C9-O11-H31 174°; hydrogen bond N13-H···O7 2.17 Å | 2.75
5: C1-N2-C3-C4 73°; C4-C5-C6-O7 26°; C5-C6-C8-C9 171°; C6-C8-C9-O10 107°; C8-C9-O11-H31 177°; hydrogen bond N2-H···O7 2.14 Å | 2.97